## Reaction enthalpies from bond strengths (calculated, isolated molecules, 298.15 K, bond dissociation enthalpies in kJ/mol, from a machine-learned potential, ±2 kJ/mol)

COC(=O)C1CN(CO)CCO1 + S (hydrogen sulfide) -> CS (methanethiol) + O=C(O)C1CN(CO)CCO1
Broken: C-O in COC(=O)C1CN(CO)CCO1 370.7, S-H in S (hydrogen sulfide) 380.5
Formed: C-S in CS (methanethiol) 311.1, O-H in O=C(O)C1CN(CO)CCO1 467.5
ΔH = 751.2 - 778.6 = -27.4 kJ/mol